Enthalpies of isomers (calculated, isolated molecules, 298.15 K)

C10H10O5 (±3 kJ/mol)

isomer: relative enthalpy (kJ/mol)
- COC(=O)COC(=O)c1cccc(O)c1: 0
- O=C(O)C[C@@H]1COC(=O)[C@@H]1c1ccco1: 13
- O=CCOC(=O)OCOc1ccccc1: 91
- COC(=O)C(=O)/C=C/[C@@H](O)c1ccco1: 196

C7H9ClNO4P (±1 kJ/mol)

- CP(C)C#C[C@@H]1CO[C@@](Cl)([N+](=O)[O-])O1: 0
- CP(C)C#C[C@@H]1CO[C@](Cl)([N+](=O)[O-])O1: 1